Tautomeric equilibria, computed (gas phase, 298.15 K, ±0.5 kcal/mol)

tautomer A,tautomer B,ΔH (A to B) (kcal/mol),ΔG (A to B) (kcal/mol),B at equilibrium (%)
N=C(O)n1c(O)nc(O)cc1=O,NC(=O)N1C(=O)CC(=O)NC1=O,-13.3,-15.0,>99
N=C(O)n1c(O)cc(O)nc1=O,NC(=O)N1C(=O)CC(=O)NC1=O,-13.3,-15.1,>99
NC(=O)n1c(O)nc(O)cc1=O,NC(=O)N1C(=O)CC(=O)NC1=O,-4.1,-5.2,>99
N=C(O)N1C(=O)CC(=O)NC1=O,NC(=O)N1C(=O)CC(=O)NC1=O,-15.0,-14.2,>99
NCn1c(O)cc(=O)[nH]c1=O,NCN1C(=O)CC(=O)NC1=O,-9.1,-10.5,>99
NCn1c(=O)cc(O)[nH]c1=O,NCN1C(=O)CC(=O)NC1=O,-9.3,-9.8,>99
NCn1c(O)cc(=O)nc1O,NCN1C(=O)CC(=O)NC1=O,-29.5,-30.0,>99
NCN1C(=O)CC(=O)N=C1O,NCN1C(=O)CC(=O)NC1=O,-19.1,-19.2,>99
Nc1ccc(N2C(=O)CC(O)=NC2=O)cc1,Nc1ccc(N2C(=O)CC(=O)NC2=O)cc1,-13.8,-14.0,>99
Nc1ccc(-n2c(O)cc(=O)nc2O)cc1,Nc1ccc(N2C(=O)CC(=O)NC2=O)cc1,-26.9,-27.7,>99
Nc1ccc(-n2c(O)cc(O)nc2=O)cc1,Nc1ccc(N2C(=O)CC(=O)NC2=O)cc1,-17.1,-18.1,>99
Nc1ccc(N2C(=O)CC(=O)N=C2O)cc1,Nc1ccc(N2C(=O)CC(=O)NC2=O)cc1,-17.5,-17.9,>99
O=C1CC(O)=NC(=O)N1C=C(O)O,O=C(O)CN1C(=O)CC(=O)NC1=O,-37.5,-38.4,>99
O=C(O)Cn1c(O)cc(=O)[nH]c1=O,O=C(O)CN1C(=O)CC(=O)NC1=O,-11.0,-11.6,>99
O=c1cc(O)nc(O)n1C=C(O)O,O=C(O)CN1C(=O)CC(=O)NC1=O,-35.6,-37.4,>99
O=c1cc(O)n(C=C(O)O)c(O)n1,O=C(O)CN1C(=O)CC(=O)NC1=O,-55.1,-56.1,>99
O=c1nc(O)cc(O)n1B(O)O,O=C1CC(=O)N(B(O)O)C(=O)N1,-12.9,-13.8,>99
O=c1cc(O)n(B(O)O)c(O)n1,O=C1CC(=O)N(B(O)O)C(=O)N1,-28.6,-29.0,>99
O=c1cc(O)n(B(O)O)c(=O)[nH]1,O=C1CC(=O)N(B(O)O)C(=O)N1,-4.7,-5.4,>99
O=c1cc(O)nc(O)n1B(O)O,O=C1CC(=O)N(B(O)O)C(=O)N1,-12.4,-13.4,>99
O=c1cc(O)n(Br)c(O)n1,O=C1CC(=O)N(Br)C(=O)N1,-29.7,-30.3,>99
O=c1nc(O)cc(O)n1Br,O=C1CC(=O)N(Br)C(=O)N1,-18.1,-19.1,>99
O=c1cc(O)nc(O)n1Br,O=C1CC(=O)N(Br)C(=O)N1,-14.7,-15.8,>99
O=C1CC(O)=NC(=O)N1Br,O=C1CC(=O)N(Br)C(=O)N1,-12.6,-12.8,>99
O=C1CC(=O)N(C(=O)O)C(O)=N1,O=C1CC(=O)N(C(=O)O)C(=O)N1,-12.1,-12.9,>99
O=C(O)N1C(=O)CC(O)=NC1=O,O=C1CC(=O)N(C(=O)O)C(=O)N1,-13.0,-13.1,>99
O=C(O)n1c(=O)cc(O)[nH]c1=O,O=C1CC(=O)N(C(=O)O)C(=O)N1,-8.0,-8.3,>99
O=C(O)n1c(O)nc(O)cc1=O,O=C1CC(=O)N(C(=O)O)C(=O)N1,-1.1,-2.6,99
O=c1cc(O)n(C(F)(F)F)c(=O)[nH]1,O=C1CC(=O)N(C(F)(F)F)C(=O)N1,-11.4,-11.9,>99
O=c1nc(O)cc(O)n1C(F)(F)F,O=C1CC(=O)N(C(F)(F)F)C(=O)N1,-19.9,-20.6,>99
O=c1cc(O)[nH]c(=O)n1C(F)(F)F,O=C1CC(=O)N(C(F)(F)F)C(=O)N1,-9.5,-9.8,>99
O=C1CC(O)=NC(=O)N1C(F)(F)F,O=C1CC(=O)N(C(F)(F)F)C(=O)N1,-12.8,-12.8,>99